# Computed bond lengths and angles (gas phase, atoms numbered as in the SMILES, hydrogens last)

## C(#C[C@@H]1CCS[C@H]2C[C@@H]12)c1cncnc1

bond,length (Å)
C1#C2,1.209
C2-C3,1.467
C3-C4,1.536
C4-C5,1.518
C5-S6,1.807
S6-C7,1.785
C7-C8,1.509
C8-C9,1.499
C1-C10,1.425
C10:C11,1.396
C11:N12,1.331
N12:C13,1.333
C13:N14,1.333
N14:C15,1.330
C9-C3,1.521
C15:C10,1.396
C9-C7,1.507
C3-H16,1.093
C4-H17,1.091
C4-H18,1.091
C5-H19,1.090
C5-H20,1.089
C7-H21,1.080
C8-H22,1.080
C8-H23,1.080
C9-H24,1.082
C11-H25,1.082
C13-H26,1.081
C15-H27,1.082

angle,value (degrees)
C2-C1-C10,179.6
C1-C2-C3,179.0
C2-C3-C4,109.8
C2-C3-C9,109.3
C4-C3-C9,114.0
C3-C4-C5,111.6
C4-C5-S6,112.1
C5-S6-C7,101.0
S6-C7-C8,119.8
S6-C7-C9,122.5
C8-C7-C9,59.6
C7-C8-C9,60.1
C8-C9-C3,122.3
C8-C9-C7,60.3

## C(#C[C@@H]1CCc2sccc21)c1nnns1

bond,length (Å)
C1#C2,1.208
C2-C3,1.458
C3-C4,1.557
C4-C5,1.546
C5-C6,1.498
C6:S7,1.708
S7:C8,1.723
C8:C9,1.368
C9:C10,1.420
C1-C11,1.413
C11:N12,1.318
N12:N13,1.351
N13:N14,1.280
N14:S15,1.674
C10-C3,1.509
S15:C11,1.703
C10:C6,1.362
C3-H16,1.094
C4-H17,1.087
C4-H18,1.089
C5-H19,1.092
C5-H20,1.088
C8-H21,1.077
C9-H22,1.079

angle,value (degrees)
C2-C1-C11,177.5
C1-C2-C3,179.1
C2-C3-C4,112.8
C2-C3-C10,114.2
C4-C3-C10,101.8
C3-C4-C5,106.2
C4-C5-C6,100.9
C5-C6-S7,135.0
C5-C6-C10,113.4
S7-C6-C10,111.6
C6-S7-C8,91.3
S7-C8-C9,112.5
C8-C9-C10,110.9
C9-C10-C3,135.9